## Reaction thermochemistry (computed, gas phase, 298.15 K, ±0.8 kcal/mol)

| reaction | type | ΔH (kcal/mol) | Gibbs energy of reaction (kcal/mol) | log10 K |
| --- | --- | --- | --- | --- |
| Oc1ccncc1Cc1ccccc1 + C ⇌ Cc1ccccc1 + Cc1cnccc1O | exchange of groups with methane | 3.7 | 0.3 | -0.2 |
| O=[N+]([O-])NC1CCCC1C(F)(F)F + ClCl ⇌ O=[N+]([O-])NC1CCCC1(Cl)C(F)(F)F + Cl | chlorination of a saturated carbon | -26.7 | -26.1 | 19.2 |
| N#Cc1ccc([N+](=O)[O-])cc1-c1ccccc1 + O[N+](=O)[O-] ⇌ N#Cc1c(-c2ccccc2)cc([N+](=O)[O-])cc1[N+](=O)[O-] + O | nitration of the aromatic ring with nitric acid | -20.5 | -19.0 | 13.9 |
| COCC(O)CP(C)(C)=O ⇌ COC=CCP(C)(C)=O + O | loss of water | 10.8 | -1.0 | 0.7 |